Computed isomers (isolated molecules, 298.15 K)

**C5H8ClNO3S (±0.2 kcal/mol)**

isomer: ΔH relative to the lowest isomer listed (kcal/mol)
C[S@@](=O)/C=N/OC(=O)CCCl: 0.6
C[S@@](=O)/C=N\OC(=O)CCCl: 0.0

**C8H10N2O (±0.5 kcal/mol)**

C=Cc1nccnc1OCC: 22.1
Nc1cccc(NCC=O)c1: 8.7
C=CCc1ccc(C(N)=O)[nH]1: 0.0